Computed reaction enthalpies from bond strengths (isolated molecules, 298.15 K, bond dissociation enthalpies in kcal/mol, ±0.5 kcal/mol)

CC(OO)C(C)(C)C + methane, C → methyl hydroperoxide, COO + CCC(C)(C)C
Broken: O-C in CC(OO)C(C)(C)C 70.7, C-H in methane, C 104.7
Formed: O-C in methyl hydroperoxide, COO 68.0, C-H in CCC(C)(C)C 99.1
ΔH = 175.4 - 167.1 = 8.3 kcal/mol

CC(OO)N(C)C + water, O → CC(O)N(C)C + hydrogen peroxide, OO
Broken: C-O in CC(OO)N(C)C 69.5, O-H in water, O 118.6
Formed: C-O in CC(O)N(C)C 92.6, O-H in hydrogen peroxide, OO 86.9
ΔH = 188.1 - 179.5 = 8.6 kcal/mol